**Calculated bond dissociation enthalpy by substituent (isolated molecules, 298.15 K, from a machine-learned potential, ±1.8 kJ/mol)**

substituent       molecule          product                      bond dissociation enthalpy (kJ/mol)
2-thienyl         BrCCc1cccs1       [CH2]Br + [CH2]c1cccs1       314
propynyl          CC#CCCBr          [CH2]C#CC + [CH2]Br          327
4-pyridyl         BrCCc1ccncc1      [CH2]Br + [CH2]c1ccncc1      328
mercapto          SCCBr             [CH2]S + [CH2]Br             351
methoxycarbonyl   COC(=O)CCBr       [CH2]C(=O)OC + [CH2]Br       358
silyl             [SiH3]CCBr        [CH2][SiH3] + [CH2]Br        364
cyclopropyl       BrCCC1CC1         [CH2]Br + [CH2]C1CC1         365
hydroxy           OCCBr             [CH2]O + [CH2]Br             368
nitro             O=[N+]([O-])CCBr  [CH2][N+](=O)[O-] + [CH2]Br  369
trifluoromethoxy  FC(F)(F)OCCBr     [CH2]OC(F)(F)F + [CH2]Br     374
tert-butyl        CC(C)(C)CCBr      [CH2]C(C)(C)C + [CH2]Br      374
chloromethyl      ClCCCBr           [CH2]CCl + [CH2]Br           376
H                 CCBr              [CH3] + [CH2]Br              378
carboxymethyl     O=C(O)CCCBr       [CH2]CC(=O)O + [CH2]Br       379
hydroxymethyl     OCCCBr            [CH2]CO + [CH2]Br            380
2-oxopropyl       CC(=O)CCCBr       [CH2]CC(C)=O + [CH2]Br       380
methylsulfonyl    CS(=O)(=O)CCBr    [CH2]S(C)(=O)=O + [CH2]Br    381
cyanomethyl       N#CCCCBr          [CH2]CC#N + [CH2]Br          381
propargyl         C#CCCCBr          C#CC[CH2] + [CH2]Br          382
difluoromethyl    FC(F)CCBr         [CH2]C(F)F + [CH2]Br         384

substituent    molecule                              product                                       bond dissociation enthalpy (kJ/mol)
4-nitrophenyl  CC(C)(C)CC(CN)c1ccc([N+](=O)[O-])cc1  [CH2]C(C)(C)C + NC[CH]c1ccc([N+](=O)[O-])cc1  319
dimethylamino  CN(C)C(CN)CC(C)(C)C                   CN(C)[CH]CN + [CH2]C(C)(C)C                   332
formyl         CC(C)(C)CC(C=O)CN                     [CH2]C(C)(C)C + NC[CH]C=O                     333
amino          CC(C)(C)CC(N)CN                       [CH2]C(C)(C)C + N[CH]CN                       335
hydroxy        CC(C)(C)CC(O)CN                       [CH2]C(C)(C)C + NC[CH]O                       354
H              CC(C)(C)CCCN                          [CH2]C(C)(C)C + [CH2]CN                       372

substituent                molecule                        product                                bond dissociation enthalpy (kJ/mol)
trimethylsilyl             CC(=O)CC(=O)[Si](C)(C)C         [CH2]C(C)=O + C[Si](C)(C)[C]=O         289
mercapto                   CC(=O)CC(=O)S                   [CH2]C(C)=O + O=[C]S                   308
methylthio                 CSC(=O)CC(C)=O                  CS[C]=O + [CH2]C(C)=O                  317
H                          CC(=O)CC=O                      [CH2]C(C)=O + [CH]=O                   318
aminomethyl                CC(=O)CC(=O)CN                  [CH2]C(C)=O + NC[C]=O                  323
4-methoxyphenyl            COc1ccc(C(=O)CC(C)=O)cc1        COc1ccc([C]=O)cc1 + [CH2]C(C)=O        326
benzyl                     CC(=O)CC(=O)Cc1ccccc1           [CH2]C(C)=O + O=[C]Cc1ccccc1           328
4-(trifluoromethyl)phenyl  CC(=O)CC(=O)c1ccc(C(F)(F)F)cc1  [CH2]C(C)=O + O=[C]c1ccc(C(F)(F)F)cc1  328
cyano                      CC(=O)CC(=O)C#N                 [CH2]C(C)=O + N#C[C]=O                 331
fluoromethyl               CC(=O)CC(=O)CF                  [CH2]C(C)=O + O=[C]CF                  331
hydroxymethyl              CC(=O)CC(=O)CO                  [CH2]C(C)=O + O=[C]CO                  333
amino                      CC(=O)CC(N)=O                   [CH2]C(C)=O + N[C]=O                   345
hydroxy                    CC(=O)CC(=O)O                   [CH2]C(C)=O + O=[C]O                   357